Computed positions (Å) and forces (eV/Å, ±0.009), one bond to hydrogen stretched or pressed. Atoms in the order of the SMILES, hydrogens last

molecule,bond,relaxed length (Å),length (Å),"force on H, away from its neighbour (eV/Å)",energy above the relaxed shape (eV)
CS(=O)(=O)Cc1ccc(N)cc1,C1–H13,1.087,1.196,-2.709,0.163
C=C(CO/C=C\C1CC1)[S@@](C)=O,C9–H22,1.080,1.296,-4.147,0.549
N#Cc1ccc([C@@H]2CCOC2=O)cc1,C5–H16,1.082,1.297,-4.206,0.558
N#C[C@@](O)(CCO)c1ccc(Cl)cc1,O7–H20,0.959,1.150,-5.269,0.628
CS(=O)(=O)/C=C/ON=O,C1–H12,1.087,1.196,-2.728,0.165
O=C1N[C@@H](c2ccc(F)cc2)[C@H]1[C@@H]1CO1,C11–H21,1.080,1.297,-4.254,0.561

## CS(=O)(=O)Cc1ccc(N)cc1

atom x y z Fx Fy Fz
C1 -0.496 1.698 -2.213 2.189 -0.175 -1.134
S2 -1.376 0.184 -2.444 0.060 -0.014 -0.071
O3 -2.594 0.263 -1.688 0.026 0.028 0.000
O4 -1.427 -0.099 -3.850 -0.015 -0.008 0.013
C5 -0.329 -1.050 -1.687 0.011 -0.020 0.019
C6 0.043 -0.741 -0.269 -0.015 0.007 0.006
C7 -0.907 -0.775 0.753 0.031 -0.006 -0.004
C8 -0.558 -0.460 2.056 0.009 0.001 0.003
C9 0.755 -0.103 2.378 -0.013 -0.008 -0.017
N10 1.089 0.269 3.678 0.004 0.002 0.014
C11 1.707 -0.068 1.358 0.009 0.008 0.015
C12 1.349 -0.382 0.055 -0.012 0.001 -0.002
H13 0.563 1.626 -2.764 -2.398 0.163 1.250
H14 -1.111 2.464 -2.676 0.059 0.016 -0.058
H15 -0.380 1.887 -1.150 0.081 0.000 -0.011
H16 -0.927 -1.958 -1.781 0.002 0.003 -0.003
H17 0.547 -1.145 -2.328 -0.010 0.002 -0.002
H18 -1.931 -1.034 0.521 -0.007 -0.001 -0.004
H19 -1.309 -0.486 2.836 -0.004 0.001 0.004
H20 2.062 0.162 3.908 0.003 -0.002 -0.001
H21 0.495 -0.118 4.391 -0.004 0.003 -0.003
H22 2.728 0.209 1.588 -0.009 -0.004 -0.003
H23 2.104 -0.353 -0.721 0.005 0.000 -0.010

## C=C(CO/C=C\C1CC1)[S@@](C)=O

atom x y z Fx Fy Fz
C1 2.433 -0.888 -2.404 0.000 0.000 0.014
C2 2.082 -1.065 -1.133 -0.001 0.024 0.018
C3 2.410 -0.108 -0.023 0.022 -0.022 -0.030
O4 1.266 0.425 0.631 -0.016 0.007 0.010
C5 0.511 1.255 -0.153 0.011 -0.003 -0.006
C6 -0.725 1.610 0.197 0.024 -0.036 -0.010
C7 -1.416 1.148 1.412 -0.044 0.173 -0.083
C8 -2.886 0.804 1.329 -0.030 0.107 -0.021
C9 -2.450 2.044 2.048 -0.611 3.203 -1.788
S10 1.354 -2.652 -0.707 -0.001 0.002 -0.006
C11 -0.309 -2.068 -0.362 0.004 -0.036 0.012
O12 1.266 -3.436 -1.960 0.001 -0.002 0.003
H13 2.941 0.016 -2.715 -0.003 -0.002 -0.002
H14 2.224 -1.658 -3.134 0.000 -0.002 -0.008
H15 3.022 0.703 -0.429 -0.004 -0.003 0.003
H16 2.976 -0.611 0.760 -0.003 0.003 -0.002
H17 0.985 1.612 -1.059 0.001 0.001 0.005
H18 -1.247 2.291 -0.461 -0.011 0.002 0.016
H19 -0.820 0.552 2.086 0.019 0.013 0.034
H20 -3.239 -0.029 1.918 -0.021 0.013 0.013
H21 -3.362 0.918 0.367 0.003 -0.013 -0.012
H22 -2.672 3.184 1.474 0.710 -3.632 1.872
H23 -2.508 2.056 3.125 -0.044 0.172 -0.019
H24 -0.687 -1.561 -1.247 -0.010 0.006 -0.023
H25 -0.896 -2.958 -0.147 0.009 0.015 -0.004
H26 -0.290 -1.397 0.492 -0.004 0.009 0.013

## N#Cc1ccc([C@@H]2CCOC2=O)cc1

atom x y z Fx Fy Fz
N1 2.983 4.323 1.895 0.009 0.005 0.004
C2 2.380 3.453 1.425 -0.001 -0.002 0.000
C3 1.626 2.379 0.847 -0.042 -0.015 -0.051
C4 1.943 1.056 1.160 0.064 -0.217 0.059
C5 1.207 0.021 0.604 0.942 -3.526 0.838
C6 0.150 0.289 -0.266 0.017 -0.273 0.023
C7 -0.701 -0.818 -0.815 -0.002 0.022 -0.017
C8 -1.787 -1.337 0.128 0.009 -0.007 0.008
C9 -2.022 -2.735 -0.424 -0.002 0.012 -0.061
O10 -0.741 -3.165 -0.916 0.001 0.004 0.016
C11 0.057 -2.097 -1.157 0.037 0.004 -0.025
O12 1.169 -2.207 -1.577 -0.043 -0.013 -0.018
C13 -0.150 1.614 -0.581 0.066 0.035 0.046
C14 0.578 2.659 -0.030 -0.005 -0.004 0.008
H15 2.765 0.847 1.829 0.008 0.011 0.013
H16 1.526 -1.206 0.879 -1.040 3.978 -0.884
H17 -1.162 -0.487 -1.751 -0.003 -0.002 0.012
H18 -2.686 -0.726 0.132 -0.010 0.004 -0.001
H19 -1.394 -1.390 1.143 0.006 0.003 0.000
H20 -2.345 -3.458 0.317 -0.012 -0.014 0.024
H21 -2.726 -2.731 -1.258 0.015 -0.003 0.021
H22 -0.960 1.831 -1.263 -0.012 -0.012 -0.008
H23 0.343 3.684 -0.275 -0.002 0.011 -0.004

## N#C[C@@](O)(CCO)c1ccc(Cl)cc1

atom x y z Fx Fy Fz
N1 0.609 -2.136 -2.249 0.001 0.014 0.015
C2 0.629 -1.441 -1.325 -0.006 -0.010 -0.015
C3 0.696 -0.493 -0.178 0.023 -0.009 0.003
O4 1.545 -1.015 0.815 -0.002 0.027 -0.011
C5 1.213 0.862 -0.700 0.015 -0.035 0.105
C6 2.511 0.775 -1.473 0.124 -0.014 -0.222
O7 3.510 0.229 -0.608 4.210 -1.259 -2.575
C8 -0.694 -0.321 0.411 -0.019 0.001 -0.004
C9 -0.867 -0.277 1.789 -0.009 0.011 0.010
C10 -2.129 -0.056 2.331 0.005 -0.009 -0.018
C11 -3.212 0.121 1.483 0.014 0.000 0.020
Cl12 -4.785 0.396 2.152 0.002 0.001 0.000
C13 -3.058 0.074 0.104 -0.027 0.003 -0.017
C14 -1.795 -0.151 -0.426 0.013 0.002 -0.001
H15 2.451 -0.833 0.528 0.007 -0.024 -0.009
H16 0.454 1.306 -1.343 0.003 0.014 -0.023
H17 1.332 1.505 0.174 -0.010 -0.011 -0.010
H18 2.804 1.772 -1.805 -0.012 0.005 -0.011
H19 2.383 0.136 -2.350 -0.031 0.033 -0.001
H20 4.438 -0.042 -1.230 -4.311 1.268 2.753
H21 -0.016 -0.425 2.436 -0.002 0.003 0.001
H22 -2.273 -0.025 3.401 0.000 0.002 0.001
H23 -3.914 0.204 -0.541 0.013 -0.008 0.015
H24 -1.676 -0.208 -1.500 0.002 -0.003 -0.005

## CS(=O)(=O)/C=C/ON=O

atom x y z Fx Fy Fz
C1 1.934 1.295 0.459 -1.063 2.120 0.739
S2 0.995 0.620 -0.875 -0.084 0.097 -0.017
O3 1.524 -0.679 -1.172 0.021 0.014 0.020
O4 0.912 1.623 -1.894 0.015 -0.032 0.008
C5 -0.599 0.416 -0.197 0.005 -0.017 0.009
C6 -1.058 -0.822 -0.022 -0.004 -0.010 -0.010
O7 -2.309 -1.048 0.439 -0.004 0.004 0.006
N8 -2.536 -2.540 0.513 -0.022 -0.006 0.004
O9 -3.599 -2.755 0.899 0.031 0.010 -0.009
H10 1.982 0.569 1.265 -0.041 0.055 0.046
H11 2.925 1.492 0.057 -0.018 0.081 0.020
H12 1.424 2.315 0.818 1.166 -2.326 -0.819
H13 -1.178 1.305 -0.004 -0.005 0.012 -0.001
H14 -0.463 -1.698 -0.254 0.005 -0.001 0.004

## O=C1N[C@@H](c2ccc(F)cc2)[C@H]1[C@@H]1CO1

atom x y z Fx Fy Fz
O1 3.210 -1.818 -0.655 0.022 -0.023 -0.006
C2 2.449 -0.906 -0.476 -0.039 0.056 0.005
N3 1.907 0.036 -1.305 0.043 -0.007 0.036
C4 1.207 0.786 -0.262 0.057 -0.018 -0.004
C5 -0.271 0.969 -0.438 0.100 -0.172 -0.093
C6 -0.887 2.084 0.130 -0.079 -0.015 -0.017
C7 -2.261 2.274 0.030 0.009 -0.022 -0.014
C8 -3.002 1.330 -0.658 0.042 0.048 0.038
F9 -4.329 1.505 -0.768 0.010 -0.015 -0.008
C10 -2.424 0.217 -1.240 0.061 -0.191 -0.111
C11 -1.051 0.041 -1.125 1.587 -3.078 -1.545
C12 1.716 -0.309 0.741 0.015 -0.011 0.003
C13 0.703 -1.205 1.379 0.009 0.014 -0.005
C14 0.984 -2.631 1.553 0.004 0.004 -0.005
O15 0.093 -2.175 0.526 0.006 -0.037 0.028
H16 2.103 0.255 -2.267 -0.008 0.008 -0.014
H17 1.672 1.753 -0.061 -0.004 0.003 -0.002
H18 -0.288 2.817 0.655 0.012 -0.010 -0.001
H19 -2.752 3.132 0.463 -0.002 0.012 0.005
H20 -3.043 -0.495 -1.767 -0.004 0.017 0.007
H21 -0.491 -1.008 -1.642 -1.819 3.447 1.704
H22 2.402 0.088 1.490 -0.012 -0.005 -0.010
H23 0.011 -0.727 2.064 -0.007 0.002 0.003
H24 0.505 -3.167 2.360 -0.002 -0.004 0.003
H25 1.924 -3.022 1.186 0.002 -0.004 0.001